Computed isomers (gas phase, 298.15 K, ±0.4 kcal/mol)

**C11H22O**

isomer                            ΔH relative to the lowest isomer listed (kcal/mol)
CC[C@@H]1CCC[C@@]1(O)C(C)(C)C     0.0
CC(C)(C)COC1CCCCC1                2.3
CC(C)[C@@H]1CO[C@H](C(C)(C)C)C1   3.5
CC(C)[C@@H]1C[C@@H](C(C)(C)C)CO1  4.5
CC(C)(CCCO)C1CCCC1                6.8
CCOC1(C(C)C)CCCCC1                6.9
CO[C@@H]1[C@@H](C)CCC[C@H]1C(C)C  7.0
CC(C)(C)[C@@H]1CCCCCOC1           16.6

**C10H12N2O**

isomer                       ΔH relative to the lowest isomer listed (kcal/mol)
CC(=O)NCC(=N)c1ccccc1        0.0
N#CCC[C@@H](O)c1ccc(N)cc1    7.7
CC(=O)CC(=N)c1ccc(N)cc1      8.1
N#Cc1ccc([C@@H](O)CCN)cc1    11.1
N#C[C@@](N)(CO)Cc1ccccc1     12.9
CC(=O)CCC(=N)c1ccncc1        14.9
C[C@@](N)(C#N)COc1ccccc1     20.1
COc1ccc([C@@](C)(N)C#N)cc1   21.3
N=C(C[C@@H]1CO1)c1ccc(N)cc1  37.8
C=C/C(Cc1ccc(N)cc1)=N/O      49.4
C=C(C)C/C(=N\O)c1ccncc1      54.9
C=CCC/C(=N\O)c1ccncc1        58.5

**C17H19N3O2**

isomer                                           ΔH relative to the lowest isomer listed (kcal/mol)
c1ccc(CO[C@@H]2CC[C@@H]3c4nnccc4OC[C@H]3C2)nc1   0.0
c1ccc(CO[C@@H]2CC[C@H]3c4nnccc4OC[C@@H]3C2)nc1   0.2
c1ccc(CO[C@@H]2CC[C@H]3c4nnccc4OC[C@H]3C2)nc1    1.4
c1ccc(CO[C@@H]2CC[C@@H]3c4nnccc4OC[C@@H]3C2)nc1  5.0

**C16H26N6S2**

isomer                                                          ΔH relative to the lowest isomer listed (kcal/mol)
CC[C@@H]1C[C@H](CN)[C@@H]([C@@H](N)CCc2cnc3nnsc3n2)[C@@H](C)S1  0.0
CC[C@@H]1C[C@@H](CN)[C@H]([C@@H](N)CCc2cnc3nnsc3n2)[C@@H](C)S1  0.1
CC[C@@H]1C[C@@H](CN)[C@@H]([C@H](N)CCc2cnc3nnsc3n2)[C@@H](C)S1  1.5
CC[C@@H]1C[C@H](CN)[C@@H]([C@@H](N)CCc2cnc3nnsc3n2)[C@H](C)S1   2.5